Computed tautomers (gas phase, 298.15 K, ±1.7 kJ/mol)

tautomer A	tautomer B	ΔH (A to B) (kJ/mol)	ΔG (A to B) (kJ/mol)	B at equilibrium (%)
OC1=CCCN1C1CC1	O=C1CCCN1C1CC1	-110	-112	>99